Vibrations (computed, gas phase, harmonic):

C=C[C@H](F)C[C@@H](C=C)c1ccccc1, C13H15F:

Frequencies (harmonic, cm-1): 31, 40, 66, 75, 93, 120, 166, 208, 246, 291, 314, 340, 377, 411, 447, 453, 532, 543, 626, 627, 678, 700, 713, 761, 796, 861, 876, 926, 944, 956, 964, 971, 989, 1006, 1016, 1018, 1021, 1040, 1050, 1056, 1092, 1102, 1128, 1155, 1173, 1201, 1230, 1242, 1272, 1312, 1316, 1331, 1340, 1353, 1364, 1389, 1398, 1452, 1471, 1488, 1496, 1534, 1632, 1653, 1688, 1697, 3016, 3042, 3075, 3096, 3136, 3144, 3154, 3159, 3171, 3178, 3187, 3196, 3207, 3239, 3242
Zero-point energy: 640.6 kJ/mol
Entropy at 298.15 K (vibrations below 60 cm^-1 counted as 60): 488.9 J/(mol K)
Rotational constants (GHz): 0.852, 0.517, 0.423

C=C[C@H](F)C[C@@H](C=C)c1ccco1, C11H13FO:

Frequencies (harmonic, cm-1): 37, 42, 66, 70, 73, 109, 155, 196, 264, 284, 347, 352, 378, 405, 501, 539, 610, 645, 685, 715, 745, 801, 820, 846, 877, 896, 902, 940, 943, 955, 970, 1014, 1020, 1023, 1028, 1077, 1100, 1102, 1148, 1181, 1192, 1216, 1250, 1261, 1288, 1313, 1317, 1329, 1339, 1366, 1402, 1421, 1461, 1470, 1479, 1553, 1644, 1691, 1698, 3043, 3073, 3079, 3100, 3140, 3146, 3152, 3165, 3235, 3241, 3257, 3268, 3292
Zero-point energy: 560.7 kJ/mol
Entropy at 298.15 K (vibrations below 60 cm^-1 counted as 60): 483.2 J/(mol K)
Rotational constants (GHz): 1.375, 0.420, 0.382